# Computed conformers of CC(=O)c1cccc2cc(S(C)(=O)=O)[nH]c12 (gas phase, atoms numbered as in the SMILES, hydrogens last, from a machine-learned potential, ±0.4 kJ/mol)

conformer,shape,relative energy (kJ/mol)
1,C1-C2-C4-C5 0°; C9-C10-S11-C12 89°; hydrogen bond N15-H···O3 2.15 Å,0.00
2,C1-C2-C4-C5 179°; C9-C10-S11-C12 84°,23.58